# Calculated vibrations (isolated molecules, harmonic)

## CC(=O)NCNC(=O)NCC(C)C, C8H17N3O2

Vibrational wavenumbers, cm⁻¹: 29, 34, 47, 55, 62, 81, 99, 160, 190, 224, 250, 260, 295, 316, 342, 380, 414, 418, 453, 495, 520, 580, 604, 608, 697, 732, 789, 832, 857, 911, 932, 955, 977, 987, 1007, 1062, 1074, 1092, 1138, 1159, 1185, 1198, 1208, 1253, 1281, 1306, 1336, 1349, 1382, 1403, 1405, 1410, 1425, 1429, 1468, 1479, 1482, 1492, 1494, 1500, 1508, 1512, 1517, 1540, 1575, 1739, 1750, 3002, 3029, 3036, 3046, 3056, 3101, 3111, 3114, 3116, 3117, 3118, 3134, 3162, 3178, 3591, 3634, 3636
Zero-point energy: 7.125 eV
Entropy at 298.15 K (vibrations below 60 cm^-1 counted as 60): 527.0 J/(mol K)
Rotational constants (GHz): 1.961, 0.311, 0.300

## CC(=O)NCNC(=O)NCC1CC1, C8H15N3O2

Vibrational wavenumbers, cm⁻¹: 20, 23, 34, 51, 74, 80, 85, 158, 193, 244, 272, 315, 348, 396, 420, 483, 501, 504, 585, 594, 620, 700, 724, 779, 790, 815, 842, 864, 909, 943, 970, 1009, 1040, 1050, 1061, 1073, 1080, 1091, 1138, 1146, 1185, 1199, 1204, 1223, 1260, 1279, 1311, 1346, 1371, 1406, 1425, 1434, 1468, 1472, 1480, 1482, 1492, 1509, 1520, 1541, 1565, 1737, 1752, 3052, 3060, 3116, 3127, 3138, 3146, 3147, 3151, 3174, 3178, 3227, 3241, 3594, 3618, 3646
Zero-point energy: 6.528 eV
Entropy at 298.15 K (vibrations below 60 cm^-1 counted as 60): 509.6 J/(mol K)
Rotational constants (GHz): 2.191, 0.294, 0.293

## CC(=O)NCNC(=O)NCCN, C6H14N4O2

Vibrational wavenumbers, cm⁻¹: 18, 34, 44, 52, 79, 88, 127, 162, 198, 250, 281, 322, 350, 396, 447, 500, 519, 565, 586, 595, 609, 696, 739, 790, 821, 864, 913, 922, 990, 1007, 1019, 1061, 1091, 1099, 1102, 1141, 1197, 1209, 1263, 1279, 1301, 1339, 1349, 1399, 1405, 1422, 1428, 1468, 1480, 1488, 1494, 1508, 1511, 1540, 1564, 1662, 1740, 1748, 3006, 3043, 3058, 3091, 3116, 3137, 3138, 3159, 3176, 3509, 3591, 3597, 3601, 3637
Zero-point energy: 6.083 eV
Entropy at 298.15 K (vibrations below 60 cm^-1 counted as 60): 497.6 J/(mol K)
Rotational constants (GHz): 2.124, 0.372, 0.369

## CC(=O)NCNC(=O)NCCl, C5H10ClN3O2

Vibrational wavenumbers, cm⁻¹: 18, 33, 42, 70, 73, 103, 166, 196, 281, 336, 339, 410, 446, 488, 505, 570, 599, 614, 676, 695, 720, 798, 852, 922, 1008, 1032, 1062, 1088, 1096, 1146, 1207, 1236, 1278, 1284, 1335, 1353, 1406, 1426, 1471, 1480, 1481, 1492, 1522, 1540, 1560, 1737, 1771, 3060, 3118, 3132, 3142, 3156, 3180, 3211, 3599, 3629, 3642
Zero-point energy: 4.577 eV
Entropy at 298.15 K (vibrations below 60 cm^-1 counted as 60): 472.7 J/(mol K)
Rotational constants (GHz): 1.344, 0.540, 0.448